**Calculated electron affinities of radicals (isolated molecules, 298.15 K, machine-learned potential, ±0.5 kcal/mol)**

radical,anion,electron affinity (kcal/mol)
C=NC(=O)[CH]C(N)=O,C=NC(=O)[CH-]C(N)=O,69.3
C=NC(=O)CC([NH])=O,C=NC(=O)CC([NH-])=O,77.9